Bond lengths and angles, calculated (gas phase, atoms numbered as in the SMILES, hydrogens last)

O=[N+]([O-])c1cccc2ncc([C@H](O)n3ccnc3)nc12

{"bond": "O1=N2", "length_angstrom": 1.220}
{"bond": "N2-O3", "length_angstrom": 1.223}
{"bond": "N2-C4", "length_angstrom": 1.464}
{"bond": "C4:C5", "length_angstrom": 1.368}
{"bond": "C5:C6", "length_angstrom": 1.409}
{"bond": "C6:C7", "length_angstrom": 1.372}
{"bond": "C7:C8", "length_angstrom": 1.412}
{"bond": "C8:N9", "length_angstrom": 1.367}
{"bond": "N9:C10", "length_angstrom": 1.305}
{"bond": "C10:C11", "length_angstrom": 1.424}
{"bond": "C11-C12", "length_angstrom": 1.519}
{"bond": "C12-O13", "length_angstrom": 1.384}
{"bond": "C12-N14", "length_angstrom": 1.448}
{"bond": "N14:C15", "length_angstrom": 1.378}
{"bond": "C15:C16", "length_angstrom": 1.366}
{"bond": "C16:N17", "length_angstrom": 1.378}
{"bond": "N17:C18", "length_angstrom": 1.309}
{"bond": "C11:N19", "length_angstrom": 1.303}
{"bond": "N19:C20", "length_angstrom": 1.361}
{"bond": "C20:C4", "length_angstrom": 1.414}
{"bond": "C20:C8", "length_angstrom": 1.413}
{"bond": "C18:N14", "length_angstrom": 1.363}

{"angle": "O1-N2-O3", "value_degrees": 125.8}
{"angle": "O1-N2-C4", "value_degrees": 117.3}
{"angle": "O3-N2-C4", "value_degrees": 116.9}
{"angle": "N2-C4-C5", "value_degrees": 118.1}
{"angle": "N2-C4-C20", "value_degrees": 120.1}
{"angle": "C5-C4-C20", "value_degrees": 121.8}
{"angle": "C4-C5-C6", "value_degrees": 119.6}
{"angle": "C5-C6-C7", "value_degrees": 120.5}
{"angle": "C6-C7-C8", "value_degrees": 120.1}
{"angle": "C7-C8-N9", "value_degrees": 118.8}
{"angle": "C7-C8-C20", "value_degrees": 120.3}
{"angle": "N9-C8-C20", "value_degrees": 121.0}
{"angle": "C8-N9-C10", "value_degrees": 116.6}
{"angle": "N9-C10-C11", "value_degrees": 122.2}

CN[C@H]1[C@H](N)[C@H](CN)[C@H]2[C@H](OC)OC[C@H]12

{"bond": "C1-N2", "length_angstrom": 1.455}
{"bond": "N2-C3", "length_angstrom": 1.447}
{"bond": "C3-C4", "length_angstrom": 1.548}
{"bond": "C4-N5", "length_angstrom": 1.453}
{"bond": "C4-C6", "length_angstrom": 1.583}
{"bond": "C6-C7", "length_angstrom": 1.522}
{"bond": "C7-N8", "length_angstrom": 1.467}
{"bond": "C6-C9", "length_angstrom": 1.518}
{"bond": "C9-C10", "length_angstrom": 1.504}
{"bond": "C10-O11", "length_angstrom": 1.396}
{"bond": "O11-C12", "length_angstrom": 1.417}
{"bond": "C10-O13", "length_angstrom": 1.432}
{"bond": "O13-C14", "length_angstrom": 1.444}
{"bond": "C14-C15", "length_angstrom": 1.512}
{"bond": "C15-C3", "length_angstrom": 1.517}
{"bond": "C15-C9", "length_angstrom": 1.516}

{"angle": "C1-N2-C3", "value_degrees": 112.5}
{"angle": "N2-C3-C4", "value_degrees": 110.5}
{"angle": "N2-C3-C15", "value_degrees": 116.0}
{"angle": "C4-C3-C15", "value_degrees": 101.9}
{"angle": "C3-C4-N5", "value_degrees": 110.1}
{"angle": "C3-C4-C6", "value_degrees": 106.3}
{"angle": "N5-C4-C6", "value_degrees": 118.8}
{"angle": "C4-C6-C7", "value_degrees": 115.8}
{"angle": "C4-C6-C9", "value_degrees": 101.6}
{"angle": "C7-C6-C9", "value_degrees": 114.8}
{"angle": "C6-C7-N8", "value_degrees": 111.7}
{"angle": "C6-C9-C10", "value_degrees": 127.9}
{"angle": "C6-C9-C15", "value_degrees": 104.3}
{"angle": "C10-C9-C15", "value_degrees": 103.3}

CN[C@H]1[C@H](N)[C@H](CN)[C@H]2[C@H](OC)OC[C@@H]12

{"bond": "C1-N2", "length_angstrom": 1.453}
{"bond": "N2-C3", "length_angstrom": 1.446}
{"bond": "C3-C4", "length_angstrom": 1.524}
{"bond": "C4-N5", "length_angstrom": 1.457}
{"bond": "C4-C6", "length_angstrom": 1.544}
{"bond": "C6-C7", "length_angstrom": 1.529}
{"bond": "C7-N8", "length_angstrom": 1.465}
{"bond": "C6-C9", "length_angstrom": 1.546}
{"bond": "C9-C10", "length_angstrom": 1.519}
{"bond": "C10-O11", "length_angstrom": 1.404}
{"bond": "O11-C12", "length_angstrom": 1.416}
{"bond": "C10-O13", "length_angstrom": 1.401}
{"bond": "O13-C14", "length_angstrom": 1.435}
{"bond": "C14-C15", "length_angstrom": 1.536}
{"bond": "C15-C3", "length_angstrom": 1.531}
{"bond": "C15-C9", "length_angstrom": 1.556}

{"angle": "C1-N2-C3", "value_degrees": 112.8}
{"angle": "N2-C3-C4", "value_degrees": 110.9}
{"angle": "N2-C3-C15", "value_degrees": 115.4}
{"angle": "C4-C3-C15", "value_degrees": 103.1}
{"angle": "C3-C4-N5", "value_degrees": 112.0}
{"angle": "C3-C4-C6", "value_degrees": 103.0}
{"angle": "N5-C4-C6", "value_degrees": 119.7}
{"angle": "C4-C6-C7", "value_degrees": 115.3}
{"angle": "C4-C6-C9", "value_degrees": 103.7}
{"angle": "C7-C6-C9", "value_degrees": 109.3}
{"angle": "C6-C7-N8", "value_degrees": 112.4}
{"angle": "C6-C9-C10", "value_degrees": 113.6}
{"angle": "C6-C9-C15", "value_degrees": 106.8}
{"angle": "C10-C9-C15", "value_degrees": 102.6}